Bond strengths (calculated, isolated molecules, 298.15 K, from a machine-learned potential, ±2 kJ/mol)

CC(=O)NC1C=CCC1:

| bond | radicals formed | bond dissociation enthalpy (kJ/mol) |
| --- | --- | --- |
| C-N | CC([NH])=O + [CH]1C=CCC1 | 339 |
| C-H | CC(=O)N[C]1C=CCC1 + [H] | 342 |
| C-H | CC(=O)NC1C=C[CH]C1 + [H] | 355 |
| C-C | [CH3] + O=[C]NC1C=CCC1 | 367 |
| C-N | C[C]=O + [NH]C1C=CCC1 | 404 |
| C-H | CC(=O)NC1[CH]CC=C1 + [H] | 409 |
| C-H | [CH2]C(=O)NC1C=CCC1 + [H] | 412 |
| N-H | CC(=O)[N]C1C=CCC1 + [H] | 449 |
| C-H | CC(=O)NC1C=[C]CC1 + [H] | 476 |
| C-H | CC(=O)NC1[C]=CCC1 + [H] | 479 |

CC(=O)OC1=CCCC1:

| bond | radicals formed | bond dissociation enthalpy (kJ/mol) |
| --- | --- | --- |
| C-O | C[C]=O + [O]C1=CCCC1 | 288 |
| C-H | CC(=O)OC1=C[CH]CC1 + [H] | 355 |
| C-H | CC(=O)OC1=CCC[CH]1 + [H] | 360 |
| C-C | [CH3] + O=[C]OC1=CCCC1 | 390 |
| C-H | CC(=O)OC1=CC[CH]C1 + [H] | 406 |
| C-H | [CH2]C(=O)OC1=CCCC1 + [H] | 411 |
| C-O | CC([O])=O + [C]1=CCCC1 | 429 |
| C-H | CC(=O)OC1=[C]CCC1 + [H] | 482 |

CC(=O)OC1C=CCC1:

| bond | radicals formed | bond dissociation enthalpy (kJ/mol) |
| --- | --- | --- |
| C-O | CC([O])=O + [CH]1C=CCC1 | 315 |
| C-H | CC(=O)OC1C=C[CH]C1 + [H] | 357 |
| C-H | CC(=O)O[C]1C=CCC1 + [H] | 365 |
| C-C | [CH3] + O=[C]OC1C=CCC1 | 390 |
| C-H | CC(=O)OC1[CH]CC=C1 + [H] | 410 |
| C-H | [CH2]C(=O)OC1C=CCC1 + [H] | 413 |
| C-O | C[C]=O + [O]C1C=CCC1 | 420 |
| C-H | CC(=O)OC1C=[C]CC1 + [H] | 476 |
| C-H | CC(=O)OC1[C]=CCC1 + [H] | 483 |

CC(C)C1C=CCC1:

| bond | radicals formed | bond dissociation enthalpy (kJ/mol) |
| --- | --- | --- |
| C-C | C[CH]C + [CH]1C=CCC1 | 301 |
| C-H | CC(C)[C]1C=CCC1 + [H] | 347 |
| C-H | CC(C)C1C=C[CH]C1 + [H] | 353 |
| C-C | [CH3] + C[CH]C1C=CCC1 | 370 |
| C-H | C[C](C)C1C=CCC1 + [H] | 405 |
| C-H | CC(C)C1[CH]CC=C1 + [H] | 406 |
| C-H | [CH2]C(C)C1C=CCC1 + [H] | 425 |
| C-H | CC(C)C1[C]=CCC1 + [H] | 473 |
| C-H | CC(C)C1C=[C]CC1 + [H] | 475 |